Calculated heats of reaction (gas phase, 298.15 K, ±3 kJ/mol)

reaction	type	heat of reaction (kJ/mol)
O=C(O)c1ccc(-c2cccs2)[nH]1 + O[N+](=O)[O-] (nitric acid) = O=C(O)c1ccc(-c2cc([N+](=O)[O-])cs2)[nH]1 + O (water)	nitration of the aromatic ring with nitric acid	-118
O=C(O)c1ccc(-c2cccs2)[nH]1 + ClCl (chlorine) = O=C(O)c1[nH]c(-c2cccs2)cc1Cl + Cl (hydrogen chloride)	chlorination of the aromatic ring	-106
O=C(O)c1ccc(-c2cccs2)[nH]1 + CN (methylamine) = CNC(=O)c1ccc(-c2cccs2)[nH]1 + O (water)	condensation of the acid with methylamine	-28
O=C(O)c1ccc(-c2cccs2)[nH]1 = c1c[nH]c(-c2cccs2)c1 + O=C=O (carbon dioxide)	loss of carbon dioxide	0